Tautomeric equilibria, computed (isolated molecules, 298.15 K, from a machine-learned potential, ±0.5 kcal/mol):

tautomer A: tautomer B, ΔH (A to B) (kcal/mol), ΔG (A to B) (kcal/mol)
CC(C)(C)c1cnc(CO)[nH]1: CC(C)(C)c1c[nH]c(CO)n1, -1.3, -1.2
O=C(C=CO)CC=CC1CC1: O=CCC(=O)C=CCC1CC1, 0.4, -0.9
OC=CC(O)=CC=CC1CC1: O=CCC(=O)C=CCC1CC1, -8.5, -9.0
O=C(C=CO)C=CCC1CC1: O=CCC(=O)C=CCC1CC1, 4.6, 3.5
O=CC=C(O)CC=CC1CC1: O=CCC(=O)C=CCC1CC1, 1.7, 0.7
N=C(O)c1cccc(CC=[N+]([O-])O)c1: NC(=O)c1cccc(CC[N+](=O)[O-])c1, -23.8, -23.8
N=C(O)c1cccc(CC[N+](=O)[O-])c1: NC(=O)c1cccc(CC[N+](=O)[O-])c1, -12.0, -12.3
NC(=O)c1cccc(CC=[N+]([O-])O)c1: NC(=O)c1cccc(CC[N+](=O)[O-])c1, -11.7, -11.5